**Computed geometry and vibrations (isolated molecules, Å, at the energy minimum)**

C=C[C@H](O/C=C/CC(=O)O)C(C)=O, C9H12O4

25
C9H12O4
C 3.693 -0.984 -0.261
C 2.992 0.111 -0.543
C 1.562 0.329 -0.152
O 1.116 -0.766 0.620
C -0.085 -0.617 1.233
C -0.908 0.433 1.181
C -2.220 0.412 1.913
C -3.368 0.400 0.936
O -4.108 -0.525 0.731
O -3.461 1.572 0.274
C 0.752 0.500 -1.446
C 0.190 -0.743 -2.071
O 0.648 1.602 -1.934
H 3.262 -1.796 0.304
H 4.720 -1.074 -0.585
H 3.428 0.924 -1.109
H 1.470 1.260 0.414
H -0.327 -1.501 1.807
H -0.683 1.315 0.598
H -2.307 -0.477 2.533
H -2.317 1.297 2.543
H -4.186 1.476 -0.356
H -0.659 -1.089 -1.480
H 0.934 -1.538 -2.069
H -0.135 -0.520 -3.082

Vibrational wavenumbers, cm⁻¹: 22, 31, 41, 70, 83, 114, 140, 143, 200, 216, 260, 293, 313, 358, 431, 441, 507, 549, 577, 590, 616, 651, 686, 756, 820, 826, 893, 946, 955, 963, 972, 988, 1018, 1024, 1058, 1095, 1146, 1162, 1218, 1246, 1264, 1283, 1301, 1318, 1343, 1363, 1379, 1386, 1396, 1448, 1471, 1479, 1480, 1690, 1709, 1778, 1821, 3042, 3049, 3061, 3123, 3136, 3162, 3168, 3180, 3196, 3199, 3258, 3772
Zero-point energy: 125.3 kcal/mol
Entropy at 298.15 K (vibrations below 60 cm^-1 counted as 60): 502.4 J/(mol K)
Rotational constants (GHz): 1.472, 0.407, 0.365

C=C[C@H](O/C=C\CC(=O)O)C(C)=O, C9H12O4

25
C9H12O4
C 2.852 1.401 -0.969
C 1.729 2.015 -1.333
C 0.392 1.774 -0.702
O 0.527 0.849 0.361
C -0.528 0.826 1.224
C -0.814 -0.247 1.959
C -0.065 -1.544 1.857
C -0.988 -2.631 1.373
O -1.029 -3.070 0.254
O -1.818 -3.052 2.350
C -0.563 1.266 -1.791
C -0.694 -0.219 -1.949
O -1.128 2.073 -2.492
H 2.862 0.685 -0.161
H 3.782 1.616 -1.473
H 1.718 2.730 -2.145
H -0.020 2.720 -0.335
H -1.093 1.748 1.302
H -1.631 -0.174 2.662
H 0.750 -1.456 1.147
H 0.328 -1.831 2.832
H -2.397 -3.713 1.949
H -1.230 -0.437 -2.867
H -1.232 -0.641 -1.099
H 0.290 -0.686 -1.955

Vibrational wavenumbers, cm⁻¹: 20, 31, 39, 46, 67, 98, 116, 161, 188, 215, 225, 282, 337, 418, 441, 494, 504, 543, 571, 580, 627, 646, 713, 750, 769, 824, 906, 942, 951, 953, 964, 987, 1013, 1023, 1051, 1052, 1120, 1178, 1188, 1246, 1255, 1270, 1278, 1314, 1317, 1359, 1383, 1394, 1434, 1448, 1466, 1478, 1483, 1692, 1722, 1776, 1818, 3029, 3052, 3068, 3122, 3154, 3159, 3162, 3170, 3184, 3211, 3258, 3770
Zero-point energy: 125.1 kcal/mol
Entropy at 298.15 K (vibrations below 60 cm^-1 counted as 60): 507.2 J/(mol K)
Rotational constants (GHz): 1.306, 0.422, 0.386